## Computed tautomers (gas phase, 298.15 K, ±0.4 kcal/mol)

tautomer A: tautomer B; ΔH (A to B) (kcal/mol); ΔG (A to B) (kcal/mol)
C=Cc1cocc1S: C=CC1=COCC1=S; 4.1; 4.5